Electron affinities of radicals (calculated, gas phase, 298.15 K, ±2 kJ/mol):

radical: anion; electron affinity (kJ/mol)
- O=C(O)[C]1CNCN1: O=C(O)[C-]1CNCN1; 109.5
- C=CC([SiH3])[N]C=COC: C=CC([SiH3])[N-]C=COC; 121.2
- [NH]CC1CCCC([N+](=O)[O-])O1: [NH-]CC1CCCC([N+](=O)[O-])O1; 126.9
- O=C(O)C1C[N]CN1: O=C(O)C1C[N-]CN1; 152.2
- [NH]c1cccc(C(=O)OCS)c1: [NH-]c1cccc(C(=O)OCS)c1; 195.7
- [CH2]S(=O)(=O)C(C)(C)CCC: [CH2-]S(=O)(=O)C(C)(C)CCC; 212.6
- O=C[CH]SCC(F)(F)F: O=C[CH-]SCC(F)(F)F; 224.5
- Nc1cccc(C(=O)OC[S])c1: Nc1cccc(C(=O)OC[S-])c1; 239.1
- O=CC1=CC(c2ccccc2)=N[N]1: O=Cc1cc(-c2ccccc2)n[n-]1; 344.2
- [O]C(=O)C1CNCN1: O=C([O-])C1CNCN1; 366.3